# Geometry and vibrations (calculated, isolated molecules, Å, at the energy minimum)

## C=C(/C=C/B(O)O)COC, C6H11BO3

Harmonic vibrations (cm^-1): 40, 45, 100, 110, 127, 169, 185, 212, 317, 335, 411, 435, 484, 514, 525, 560, 604, 674, 726, 848, 865, 892, 935, 953, 990, 1017, 1024, 1035, 1039, 1150, 1186, 1222, 1242, 1311, 1341, 1358, 1378, 1394, 1427, 1454, 1479, 1496, 1500, 1516, 1645, 1682, 2998, 3003, 3064, 3090, 3140, 3143, 3143, 3150, 3234, 3864, 3893
Zero-point energy: 452.7 kJ/mol
Entropy at 298.15 K (vibrations below 60 cm^-1 counted as 60): 443.1 J/(mol K)
Rotational constants (GHz): 2.133, 0.656, 0.550

21
C=C(/C=C/B(O)O)COC
C 1.16 -2.25 -0.06
C 0.42 -1.18 0.27
C -0.48 -0.58 -0.71
C -1.26 0.49 -0.51
B -2.21 1.04 -1.62
O -3.02 2.12 -1.44
O -2.24 0.41 -2.83
C 0.50 -0.60 1.66
O 0.93 0.75 1.69
C 2.27 0.90 1.27
H 1.84 -2.71 0.65
H 1.09 -2.70 -1.04
H -0.52 -1.07 -1.68
H -1.20 0.99 0.46
H -2.94 2.51 -0.57
H -2.86 0.84 -3.42
H 1.17 -1.22 2.27
H -0.49 -0.60 2.12
H 2.39 0.61 0.22
H 2.52 1.95 1.38
H 2.94 0.29 1.88

## C=C(/C=C\B(O)O)COC, C6H11BO3

Harmonic vibrations (cm^-1): 53, 72, 84, 93, 130, 180, 210, 228, 280, 353, 380, 421, 484, 507, 592, 671, 686, 754, 766, 779, 786, 905, 948, 986, 996, 1012, 1034, 1038, 1134, 1156, 1186, 1191, 1230, 1246, 1297, 1334, 1404, 1428, 1443, 1461, 1481, 1500, 1511, 1522, 1659, 1699, 2990, 3008, 3042, 3070, 3116, 3145, 3146, 3149, 3240, 3682, 3854
Zero-point energy: 453.1 kJ/mol
Entropy at 298.15 K (vibrations below 60 cm^-1 counted as 60): 439.6 J/(mol K)
Rotational constants (GHz): 1.850, 0.889, 0.730

21
C=C(/C=C\B(O)O)COC
C 0.23 -2.02 -1.01
C -0.12 -0.73 -1.04
C -1.51 -0.28 -0.77
C -2.09 -0.27 0.44
B -1.39 -0.64 1.80
O -2.15 -1.26 2.74
O -0.10 -0.33 2.10
C 0.89 0.34 -1.30
O 1.10 1.03 -0.07
C 1.96 2.14 -0.22
H 1.25 -2.32 -1.20
H -0.49 -2.79 -0.81
H -2.06 0.06 -1.64
H -3.13 0.04 0.48
H -1.65 -1.41 3.54
H 0.36 0.15 1.40
H 0.53 1.05 -2.05
H 1.83 -0.09 -1.65
H 2.93 1.84 -0.62
H 2.09 2.58 0.76
H 1.52 2.88 -0.89